## Calculated conformers (gas phase, atoms numbered as in the SMILES, hydrogens last, ±0.1 kcal/mol)

### CN(C)COC(=O)Cc1ccc(C#N)cc1

| conformer | shape | energy above the lowest (kcal/mol) |
| --- | --- | --- |
| 1 | C1-N2-C4-O5 -61°; N2-C4-O5-C6 -101°; C4-O5-C6-O7 2°; O5-C6-C8-C9 78°; C6-C8-C9-C10 -85° | 0.00 |
| 2 | C1-N2-C4-O5 65°; N2-C4-O5-C6 -166°; C4-O5-C6-O7 -4°; O5-C6-C8-C9 -72°; C6-C8-C9-C10 -83° | 0.05 |
| 3 | C1-N2-C4-O5 66°; N2-C4-O5-C6 -152°; C4-O5-C6-O7 -6°; O5-C6-C8-C9 -70°; C6-C8-C9-C10 -84° | 0.06 |
| 4 | C1-N2-C4-O5 65°; N2-C4-O5-C6 -180°; C4-O5-C6-O7 -2°; O5-C6-C8-C9 -87°; C6-C8-C9-C10 -78° | 0.15 |
| 5 | C1-N2-C4-O5 -66°; N2-C4-O5-C6 180°; C4-O5-C6-O7 0°; O5-C6-C8-C9 -157°; C6-C8-C9-C10 -72° | 0.67 |

### C[C@]1(NN)CCN[C@H](NO)[C@@H](/C=N/c2cccc3cn[nH]c23)C1

| conformer | shape | energy above the lowest (kcal/mol) |
| --- | --- | --- |
| 1 | C1-C2-N3-N4 -59°; C2-N3-N4-H28 91°; N7-C8-N9-O10 76°; C8-N9-O10-H37 -134°; C8-C11-C12-N13 -133° | 0.00 |
| 2 | C1-C2-N3-N4 -69°; C2-N3-N4-H28 153°; N7-C8-N9-O10 74°; C8-N9-O10-H37 -130°; C8-C11-C12-N13 -88° | 1.39 |
| 3 | C1-C2-N3-N4 173°; C2-N3-N4-H28 151°; N7-C8-N9-O10 74°; C8-N9-O10-H37 -128°; C8-C11-C12-N13 -91° | 1.88 |
| 4 | C1-C2-N3-N4 52°; C2-N3-N4-H28 156°; N7-C8-N9-O10 74°; C8-N9-O10-H37 -134°; C8-C11-C12-N13 -6° | 3.44 |
| 5 | C1-C2-N3-N4 49°; C2-N3-N4-H28 -34°; N7-C8-N9-O10 75°; C8-N9-O10-H37 -135°; C8-C11-C12-N13 -6° | 3.87 |

### C[C@]1(NN)CCN[C@H](NO)[C@@H](/C=N\c2cccc3cn[nH]c23)C1

| conformer | shape | energy above the lowest (kcal/mol) |
| --- | --- | --- |
| 1 | C1-C2-N3-N4 -51°; C2-N3-N4-H28 -155°; N7-C8-N9-O10 -54°; C8-N9-O10-H37 38°; C8-C11-C12-N13 -153°; hydrogen bond O10-H···N7 2.10 Å; hydrogen bond N21-H···O10 1.99 Å | 0.00 |
| 2 | C1-C2-N3-N4 -48°; C2-N3-N4-H28 32°; N7-C8-N9-O10 -54°; C8-N9-O10-H37 39°; C8-C11-C12-N13 -153°; hydrogen bond O10-H···N7 2.11 Å; hydrogen bond N21-H···O10 2.00 Å | 0.64 |
| 3 | C1-C2-N3-N4 55°; C2-N3-N4-H28 149°; N7-C8-N9-O10 65°; C8-N9-O10-H37 106°; C8-C11-C12-N13 -7° | 1.06 |
| 4 | C1-C2-N3-N4 -48°; C2-N3-N4-H28 32°; N7-C8-N9-O10 59°; C8-N9-O10-H37 -120°; C8-C11-C12-N13 -131° | 2.66 |
| 5 | C1-C2-N3-N4 70°; C2-N3-N4-H28 -150°; N7-C8-N9-O10 177°; C8-N9-O10-H37 -122°; C8-C11-C12-N13 -131°; hydrogen bond N21-H···O10 2.05 Å | 3.44 |